Tautomeric equilibria (calculated, isolated molecules, 298.15 K, from a machine-learned potential, ±0.8 kcal/mol)

tautomer A	tautomer B	ΔH (A to B) (kcal/mol)	ΔG (A to B) (kcal/mol)
CCc1c(F)c(C)cc(F)c1N=C(O)c1ccccc1	CCc1c(F)c(C)cc(F)c1NC(=O)c1ccccc1	-8.1	-8.0
CCc1c2cnc[nH]c-2cc(=N[Si](C)(C)C)c1F	CCc1c(F)c(N[Si](C)(C)C)cc2ncncc12	-27.5	-27.5
CCc1c2c[nH]cnc-2cc(=N[Si](C)(C)C)c1F	CCc1c(F)c(N[Si](C)(C)C)cc2ncncc12	-29.5	-29.2
C=C(O)Nc1c(B(O)O)cc(S(N)(=O)=O)c(F)c1CC	CCc1c(F)c(S(N)(=O)=O)cc(B(O)O)c1NC(C)=O	-24.6	-25.0
CCc1c(NOC(=N)O)sc(C#N)c1OCO	CCc1c(NOC(N)=O)sc(C#N)c1OCO	-18.0	-18.8
CCC1C(=NOC(=N)O)SC(C#N)=C1OCO	CCc1c(NOC(N)=O)sc(C#N)c1OCO	-21.3	-21.4
CCC1C(=NOC(N)=O)SC(C#N)=C1OCO	CCc1c(NOC(N)=O)sc(C#N)c1OCO	-2.0	-1.9
CCc1c(OC)c[nH]c1[Si](C)(C)CCOC(=N)O	CCc1c(OC)c[nH]c1[Si](C)(C)CCOC(N)=O	-23.5	-23.4
CCC1C(=S)C=NN=C1N(O)CNc1nc2c(o1)CCC2	CCc1c(S)cnnc1N(O)CNc1nc2c(o1)CCC2	-22.5	-22.2
CCC1C(=S)C=NN=C1N(O)CN=c1[nH]c2c(o1)CCC2	CCc1c(S)cnnc1N(O)CNc1nc2c(o1)CCC2	-24.6	-24.7
CCc1c(N(O)CNc2nc3c(o2)CCC3)[nH]ncc1=S	CCc1c(S)cnnc1N(O)CNc1nc2c(o1)CCC2	-0.2	-1.1
CCc1c(S)cnnc1N(O)CN=c1[nH]c2c(o1)CCC2	CCc1c(S)cnnc1N(O)CNc1nc2c(o1)CCC2	-8.0	-8.0